A molecule relaxed and distorted, calculated positions (Å). Atoms in the order of the SMILES, hydrogens last

**C=CC/C(Cl)=N/C**

2789 meV higher:
atom x y z
C1 0.566 0.836 2.637
C2 0.523 -0.203 1.734
C3 -0.751 -0.450 0.730
C4 -0.410 0.070 -0.619
Cl5 -0.150 1.823 -0.806
N6 -0.449 -0.869 -1.588
C7 -0.061 -0.469 -2.717
H8 -0.252 1.299 3.064
H9 1.421 0.725 3.218
H10 1.294 -1.026 1.414
H11 -1.710 0.204 1.143
H12 -0.922 -1.433 0.814
H13 -0.827 0.170 -3.345
H14 0.239 -1.319 -3.370
H15 0.824 0.152 -2.751

Relaxed:
atom x y z
C1 0.572 0.661 2.755
C2 0.480 -0.207 1.751
C3 -0.715 -0.321 0.851
C4 -0.378 0.031 -0.569
Cl5 -0.090 1.770 -0.804
N6 -0.290 -0.807 -1.494
C7 0.061 -0.400 -2.841
H8 -0.234 1.349 2.975
H9 1.451 0.706 3.380
H10 1.303 -0.881 1.539
H11 -1.509 0.336 1.203
H12 -1.081 -1.347 0.831
H13 -0.760 0.161 -3.287
H14 0.244 -1.288 -3.438
H15 0.947 0.235 -2.848